# Conformers of O=C[C@@H]1S[C@@H](Cl)C[C@H]1NC(=O)c1ccc2c(c1)NC[C@@H]2NO, calculated (gas phase, atoms numbered as in the SMILES, hydrogens last, ±0.4 kJ/mol)

conformer: shape | ΔE (kJ/mol)
- 1: O1-C2-C3-S4 114°; C7-C8-N9-C10 -170°; C8-N9-C10-O11 3°; N9-C10-C12-C13 -16°; C19-C20-N21-O22 81° | 0.00
- 2: O1-C2-C3-S4 113°; C7-C8-N9-C10 -172°; C8-N9-C10-O11 5°; N9-C10-C12-C13 21°; C19-C20-N21-O22 81° | 0.82
- 3: O1-C2-C3-S4 113°; C7-C8-N9-C10 -170°; C8-N9-C10-O11 5°; N9-C10-C12-C13 26°; C19-C20-N21-O22 -73° | 4.59
- 4: O1-C2-C3-S4 -111°; C7-C8-N9-C10 -162°; C8-N9-C10-O11 4°; N9-C10-C12-C13 -156°; C19-C20-N21-O22 57° | 7.96
- 5: O1-C2-C3-S4 -112°; C7-C8-N9-C10 -158°; C8-N9-C10-O11 4°; N9-C10-C12-C13 22°; C19-C20-N21-O22 -172° | 9.04